Geometry (computed, gas phase, Å, at the energy minimum):

17
C5H10O2
H -0.818 1.818 -1.647
H -2.161 2.040 -0.505
O -0.417 -0.597 -0.992
C 0.894 -1.178 -0.902
H -0.772 3.148 -0.465
C 0.044 -0.782 1.279
C 1.365 -0.967 0.536
H 1.545 -0.705 -1.635
H -0.433 -1.743 1.470
C -0.765 -0.026 0.247
H 0.132 -0.230 2.210
C -1.077 2.120 -0.632
H 0.801 -2.237 -1.146
H 1.950 -1.807 0.902
H 1.963 -0.062 0.616
H -1.850 -0.120 0.338
O -0.402 1.326 0.325
SMILES: CO[C@@H]1CCCO1